Enthalpies of isomers of C8H13BrFNS, computed (gas phase, 298.15 K, ±0.01 eV)

isomer	ΔH relative to the lowest isomer listed (eV)
C[C@]1(Br)[C@H]2[C@H](CSC[C@@H]2F)[C@H]1N	0.000
C[C@]1(Br)[C@H]2[C@@H](CSC[C@H]2F)[C@@H]1N	0.184
C[C@]1(Br)[C@H]2[C@@H](CSC[C@@H]2F)[C@H]1N	0.273
C[C@]1(Br)[C@H]2[C@@H](CSC[C@H]2F)[C@H]1N	0.289